Conformers, calculated (isolated molecules, atoms numbered as in the SMILES, hydrogens last, ±0.4 kJ/mol)

**c1ccc(CNc2ccccc2)cc1**

{"conformer": "1", "shape": "C3-C4-C5-N6 154°; C4-C5-N6-C7 -81°; C5-N6-C7-C8 -162°", "delta_e_kj_per_mol": 0.00}
{"conformer": "2", "shape": "C3-C4-C5-N6 72°; C4-C5-N6-C7 172°; C5-N6-C7-C8 -162°", "delta_e_kj_per_mol": 1.05}
{"conformer": "3", "shape": "C3-C4-C5-N6 -25°; C4-C5-N6-C7 -61°; C5-N6-C7-C8 166°", "delta_e_kj_per_mol": 1.64}
{"conformer": "4", "shape": "C3-C4-C5-N6 -92°; C4-C5-N6-C7 69°; C5-N6-C7-C8 39°", "delta_e_kj_per_mol": 5.62}
{"conformer": "5", "shape": "C3-C4-C5-N6 101°; C4-C5-N6-C7 75°; C5-N6-C7-C8 44°", "delta_e_kj_per_mol": 5.72}

**O=C(O)C#CCC1CC1**

{"conformer": "1", "shape": "O1-C2-O3-H10 0°; C5-C6-C7-C8 -35°", "delta_e_kj_per_mol": 0.00}
{"conformer": "2", "shape": "O1-C2-O3-H10 0°; C5-C6-C7-C8 -37°", "delta_e_kj_per_mol": 0.30}
{"conformer": "3", "shape": "O1-C2-O3-H10 0°; C5-C6-C7-C8 -84°", "delta_e_kj_per_mol": 1.55}
{"conformer": "4", "shape": "O1-C2-O3-H10 180°; C5-C6-C7-C8 -36°", "delta_e_kj_per_mol": 12.59}
{"conformer": "5", "shape": "O1-C2-O3-H10 -180°; C5-C6-C7-C8 -153°", "delta_e_kj_per_mol": 12.69}

**CC#C/C(=C\S(C)(=O)=O)C1CC1**

{"conformer": "1", "shape": "C4-C5-S6-C7 -68°; C3-C4-C10-C11 -161°", "delta_e_kj_per_mol": 0.00}
{"conformer": "2", "shape": "C4-C5-S6-C7 -68°; C3-C4-C10-C11 165°", "delta_e_kj_per_mol": 1.28}

**C=C[C@@H](O/C=C\C(C)=O)C1CC1**

{"conformer": "1", "shape": "C1-C2-C3-O4 -6°; C2-C3-O4-C5 -76°; C3-O4-C5-C6 177°; C5-C6-C7-C8 1°; C2-C3-C10-C11 87°", "delta_e_kj_per_mol": 0.00}
{"conformer": "2", "shape": "C1-C2-C3-O4 121°; C2-C3-O4-C5 -69°; C3-O4-C5-C6 -179°; C5-C6-C7-C8 -1°; C2-C3-C10-C11 158°", "delta_e_kj_per_mol": 0.26}
{"conformer": "3", "shape": "C1-C2-C3-O4 121°; C2-C3-O4-C5 -73°; C3-O4-C5-C6 176°; C5-C6-C7-C8 -1°; C2-C3-C10-C11 -157°", "delta_e_kj_per_mol": 0.55}
{"conformer": "4", "shape": "C1-C2-C3-O4 -3°; C2-C3-O4-C5 -81°; C3-O4-C5-C6 176°; C5-C6-C7-C8 0°; C2-C3-C10-C11 -158°", "delta_e_kj_per_mol": 1.78}
{"conformer": "5", "shape": "C1-C2-C3-O4 0°; C2-C3-O4-C5 -160°; C3-O4-C5-C6 -166°; C5-C6-C7-C8 -3°; C2-C3-C10-C11 81°", "delta_e_kj_per_mol": 2.34}

**Fc1ccc(Cc2ccccc2)s1**

{"conformer": "1", "shape": "C4-C5-C6-C7 -125°; C5-C6-C7-C8 65°", "delta_e_kj_per_mol": 0.00}
{"conformer": "2", "shape": "C4-C5-C6-C7 -113°; C5-C6-C7-C8 -126°", "delta_e_kj_per_mol": 0.00}
{"conformer": "3", "shape": "C4-C5-C6-C7 -1°; C5-C6-C7-C8 83°", "delta_e_kj_per_mol": 0.08}
{"conformer": "4", "shape": "C4-C5-C6-C7 129°; C5-C6-C7-C8 -69°", "delta_e_kj_per_mol": 0.18}

**CC(=O)c1cnccc1C1CC1**

{"conformer": "1", "shape": "C1-C2-C4-C5 -20°; C8-C9-C10-C11 100°", "delta_e_kj_per_mol": 0.00}
{"conformer": "2", "shape": "C1-C2-C4-C5 -13°; C8-C9-C10-C11 -7°", "delta_e_kj_per_mol": 0.80}
{"conformer": "3", "shape": "C1-C2-C4-C5 141°; C8-C9-C10-C11 111°", "delta_e_kj_per_mol": 5.96}
{"conformer": "4", "shape": "C1-C2-C4-C5 140°; C8-C9-C10-C11 -9°", "delta_e_kj_per_mol": 7.28}